**Calculated geometry (gas phase, Å, at the energy minimum)**

25
C7H13N3O2
O 0.5413 2.8668 -1.8983
H 0.7161 2.8323 0.9786
H 0.1934 -3.3911 2.5487
H -2.2445 3.1621 -3.3394
C 0.3447 -1.2160 0.7983
C -0.2678 -0.2899 -0.2309
H -0.0528 -2.9794 -0.3287
H -1.2976 -2.6044 0.8709
C 0.3994 1.0834 -0.2655
N -0.2693 3.5230 -2.8350
O 1.7450 -1.2492 0.5968
C 0.2954 1.8321 1.0658
C -0.2117 1.9102 -1.3433
H 0.4098 -4.4667 1.3493
N -1.4209 1.8682 -1.8145
H -0.7471 1.9214 1.3724
H 1.4538 0.9550 -0.5104
C -1.3991 2.8883 -2.7326
H 2.0395 -2.0624 1.0277
H 0.1292 -0.8406 1.8088
N 0.5244 -3.4954 1.5988
H -0.1749 -0.7535 -1.2154
H -1.3341 -0.1711 -0.0286
C -0.2188 -2.6232 0.6882
H 0.8466 1.3003 1.8383

Structure: C[C@@H](C[C@H](O)CN)c1ncno1

46
C16H24N4O2
H -1.7621 -1.2025 2.1575
H -0.1148 0.2375 -4.7731
H 1.0025 -5.7102 4.1207
N 3.2262 0.7320 0.2644
N 1.4582 -3.7769 3.6289
C -2.0087 0.5813 -1.9244
C 0.1618 -0.2887 1.7936
H -0.8263 -1.0440 -3.7802
H -0.1080 2.5813 -4.0068
C -0.2883 3.1677 0.0746
H 1.6608 -0.7674 2.9015
H 0.4365 -0.9062 0.9293
C -0.8111 -1.0696 2.6723
H -0.8538 3.0733 -2.4895
C 0.5906 -4.7582 3.8203
H 2.8465 0.5525 1.1865
O 2.6255 -0.0212 -1.8455
H 0.3277 3.7842 -0.5786
C -0.9017 0.0082 -4.0548
N 0.9829 -2.5902 3.2587
C 0.5003 0.6850 -2.1060
H -1.4061 0.7235 0.7795
H -2.0851 1.2663 -1.0842
C -0.3305 -2.4294 3.0854
H -0.4654 3.7217 0.9973
N -1.2552 -3.3896 3.2658
H -1.9279 -0.4345 -1.5346
H -0.7686 1.5864 2.1750
H 1.6747 -0.4469 -3.6316
O 1.3386 0.0616 2.5177
C -0.8160 0.9130 -2.8224
H -2.9345 0.6551 -2.4974
H 4.0205 0.1435 0.0693
C -0.4861 0.9897 1.3021
H -1.8586 0.1651 -4.5535
C -0.9168 2.3635 -3.3094
H 1.2807 2.1117 0.9987
H -1.8670 2.5190 -3.8246
H -1.2539 3.0200 -0.4058
H -1.4885 -5.3643 3.7990
H -1.0089 -0.4843 3.5750
C 0.4087 1.8472 0.3956
C 0.9813 1.1020 -0.7871
C 1.5399 0.0266 -2.6786
C 2.2594 0.6277 -0.7211
C -0.7792 -4.5623 3.6404

Structure: C[C@@H](C[C@@H](O)Cc1nccnn1)c1c(C(C)(C)C)coc1N

46
C20H22O3S
H -0.7875 2.4520 2.8911
H 0.6336 -4.6285 -0.4304
C -0.3902 0.6263 0.9134
H 0.4755 0.7055 1.5753
H 4.9254 -3.1147 0.6735
C 1.0890 -3.6602 -0.2914
H -2.3758 1.8075 2.4706
H 2.6900 0.0081 2.5372
C 0.2992 -2.5135 -0.3942
C 3.0022 -2.3000 0.1938
O -1.4399 -3.8532 -1.2586
H 4.9813 -1.6232 -0.2671
C -3.1819 1.1618 -0.2566
H -2.9357 3.7533 -3.1073
H 2.2860 1.0070 0.2923
H 3.0465 -4.4424 0.0920
C 0.0199 0.0135 -0.4265
H -0.8899 -0.2592 -0.9536
C -1.1591 -2.7124 -0.5930
H -1.2069 3.6805 -1.3454
H -4.9826 0.5056 -1.2108
H -4.8374 2.1676 -3.0416
C 2.9400 0.1502 0.3987
C -4.0774 2.1374 -2.2739
C -2.1049 2.0517 -0.2804
H -1.9744 3.4791 2.0759
H -3.2463 0.4141 0.5228
C -2.0337 2.9802 -1.3187
C -3.0104 3.0258 -2.3111
C 2.4358 -3.5540 0.0025
C 3.5033 0.1198 1.8207
C 0.8603 -1.2322 -0.2335
O -2.0387 -1.9876 -0.1911
H -2.4032 -3.9101 -1.2806
H 0.0958 1.4618 -1.7128
H -1.0874 -0.0705 1.3847
H 3.7597 0.2997 -0.3083
H -0.2498 2.7099 0.4763
O 0.7500 0.9346 -1.2467
C 2.2243 -1.1385 0.0841
C -4.1593 1.2055 -1.2427
C -1.5748 2.4677 2.1366
H 4.0261 1.0505 2.0326
C 4.4508 -2.1463 0.5289
S 4.6845 -1.2414 2.0900
C -1.0319 2.0113 0.7836

Structure: C[C@@H](C[C@@H](O)c1c(C(=O)O)ccc2c1CCSC2)c1ccccc1

46
C20H22O3S
C -3.1520 -0.4994 -1.6087
C -0.9463 0.5537 -0.9127
C 0.9667 0.2282 -2.3886
H -1.5548 -1.7870 3.4943
C -1.9777 -0.0959 1.3305
H -0.1071 0.4858 3.3667
H 2.2175 1.0923 3.8895
C 1.2920 1.7738 -0.5085
C -1.4932 1.0413 0.4233
H 0.6673 -1.0383 -4.0925
H -3.1986 1.6935 -0.1855
C 2.7924 -1.0894 1.3665
O -3.9501 0.2542 -1.0952
H 0.9252 3.4478 -1.8155
H -0.8842 -3.1357 2.5768
H -2.9410 -0.4733 0.9873
C 0.7006 0.0396 2.8000
H -2.5381 -2.5885 2.2653
C 3.0664 -0.1800 2.3823
C 0.3893 0.8227 -1.2530
H 1.2652 -2.1234 0.2676
C 2.4116 0.4932 -2.6626
H 3.6023 -1.5361 0.8055
C -1.0094 -1.2765 1.4609
C -1.1167 -0.8264 -2.9234
C -1.5280 -2.2595 2.5116
C 0.4117 -0.8678 1.7788
O -2.4533 2.0721 0.2984
H 2.4213 3.5726 -0.8812
H 0.7929 2.2486 0.3294
C 0.2154 -0.5915 -3.2171
C 2.0147 0.3843 3.0979
S 2.7422 2.2709 -2.8511
H 4.0877 0.0864 2.6151
H -1.7166 -1.4464 -3.5717
C -1.6990 -0.2600 -1.7894
H -0.6687 1.5048 0.9519
H 2.7280 0.0282 -3.5939
H 3.0313 0.1001 -1.8552
O -3.5556 -1.6744 -2.1273
H -0.9795 -1.7962 0.4990
C 1.4753 -1.4248 1.0685
C 1.7793 2.8903 -1.4347
H -4.5145 -1.6963 -2.0129
H 2.1500 1.2350 -0.0985
H -2.1619 0.3476 2.3123

Structure: C[C@@H](C[C@H](O)c1c(C(=O)O)ccc2c1CCSC2)c1ccccc1